Computed positions (Å), relaxed positions (Å), forces (eV/Å, ±0.009) and work on the way back, half of force times distance (eV), distorted molecules. Atoms in the order of the SMILES, hydrogens last

**COCN(C(=O)O)c1ccc(C(F)(F)F)cc1**

atom,x (Å),y (Å),z (Å),x0 (Å),y0 (Å),z0 (Å),Fx (eV/Å),Fy (eV/Å),Fz (eV/Å),work (eV)
C1,0.309,1.578,3.367,0.304,1.579,3.367,-2.253,-0.581,0.516,0.005
O2,1.151,0.738,2.623,1.171,0.774,2.583,0.869,1.921,0.194,0.039
C3,0.635,-0.441,2.271,0.633,-0.479,2.272,0.180,-2.658,-1.191,0.050
N4,-0.502,-0.420,1.342,-0.467,-0.435,1.319,0.380,0.024,-2.526,0.036
C5,-1.798,-0.436,1.800,-1.740,-0.464,1.819,2.409,-0.426,5.161,0.125
O6,-2.039,-0.526,3.074,-2.019,-0.591,2.989,0.109,0.371,-4.878,0.196
O7,-2.672,-0.326,0.842,-2.676,-0.318,0.860,-2.434,0.047,0.544,0.010
C8,-0.159,-0.371,-0.150,-0.157,-0.330,-0.065,-0.343,1.333,4.725,0.228
C9,-0.735,-1.218,-1.017,-0.741,-1.189,-0.997,0.090,-0.144,-0.023,-0.003
C10,-0.402,-1.165,-2.329,-0.386,-1.103,-2.333,1.912,1.955,-2.761,0.081
C11,0.533,-0.191,-2.810,0.564,-0.173,-2.743,-0.310,0.322,5.895,0.196
C12,0.970,-0.167,-4.162,0.968,-0.134,-4.186,0.445,2.601,-3.172,0.081
F13,1.802,-1.168,-4.400,1.783,-1.153,-4.497,-0.049,0.074,-0.724,0.036
F14,-0.075,-0.178,-5.063,-0.091,-0.229,-5.000,1.223,-0.643,0.959,0.037
F15,1.645,1.052,-4.505,1.614,0.992,-4.501,-0.850,-2.293,0.854,0.084
C16,1.210,0.647,-1.738,1.160,0.671,-1.817,-1.739,-1.516,-5.766,0.253
C17,0.773,0.601,-0.495,0.795,0.598,-0.478,1.293,1.029,3.765,0.045
H18,-0.065,1.055,4.308,-0.015,1.047,4.264,0.541,0.581,-1.050,0.034
H19,0.907,2.436,3.629,0.867,2.465,3.641,-0.162,0.322,-0.044,0.008
H20,-0.650,1.832,2.770,-0.582,1.875,2.802,1.620,-0.046,0.870,0.068
H21,1.493,-1.000,1.800,1.442,-1.045,1.818,-1.092,0.471,0.136,0.018
H22,0.298,-1.026,3.102,0.260,-0.976,3.166,-0.302,-0.210,0.756,0.025
H23,-3.520,-0.316,1.356,-3.517,-0.344,1.331,0.625,-0.004,-0.867,0.012
H24,-1.417,-1.930,-0.700,-1.469,-1.917,-0.675,-1.121,-1.107,0.650,0.030
H25,-0.842,-1.822,-3.041,-0.843,-1.764,-3.055,-0.349,-0.435,-0.345,-0.010
H26,1.844,1.405,-2.099,1.897,1.392,-2.137,0.966,0.616,-0.191,0.025
H27,1.327,1.287,0.292,1.246,1.255,0.252,-1.658,-1.604,-1.490,0.123

Sum of the work: 1.831 eV. Energy above the relaxed shape: 1.915 eV

**CC#C/C(=C\F)C1CC1**

atom,x (Å),y (Å),z (Å),x0 (Å),y0 (Å),z0 (Å),Fx (eV/Å),Fy (eV/Å),Fz (eV/Å),work (eV)
C1,0.305,3.077,-1.948,0.267,3.082,-1.949,-2.693,0.547,-0.143,0.053
C2,0.353,1.750,-1.353,0.337,1.760,-1.339,0.115,1.246,-0.330,0.003
C3,0.441,0.684,-0.817,0.412,0.661,-0.841,-0.139,-2.507,1.008,0.019
C4,0.454,-0.666,-0.209,0.445,-0.630,-0.235,-1.415,2.510,-0.776,0.062
C5,1.544,-1.386,-0.305,1.539,-1.393,-0.282,0.098,-0.928,0.571,0.010
F6,2.658,-0.994,-0.886,2.665,-0.981,-0.874,0.567,0.437,-0.420,0.002
C7,-0.825,-1.121,0.468,-0.788,-1.110,0.446,2.979,0.466,-0.878,0.067
C8,-0.718,-1.999,1.653,-0.720,-2.034,1.628,1.347,-1.279,0.437,0.016
C9,-1.088,-0.578,1.799,-1.114,-0.595,1.821,-1.404,0.492,1.049,0.026
H10,-0.371,3.063,-2.862,-0.339,3.058,-2.854,0.947,0.028,0.971,0.019
H11,1.254,3.452,-2.213,1.261,3.435,-2.215,1.124,0.242,-0.391,0.002
H12,-0.165,3.832,-1.254,-0.178,3.801,-1.262,0.485,-0.888,-0.557,0.013
H13,1.620,-2.347,0.138,1.619,-2.383,0.139,0.139,-0.739,0.172,0.013
H14,-1.616,-1.241,-0.204,-1.636,-1.239,-0.213,-1.143,-0.217,-0.695,0.014
H15,-1.462,-2.752,1.727,-1.487,-2.788,1.716,-0.542,-0.415,0.300,0.013
H16,0.279,-2.327,2.023,0.251,-2.332,1.990,-0.895,0.399,-0.488,0.020
H17,-2.139,-0.398,2.015,-2.145,-0.371,2.046,0.390,0.259,0.188,0.005
H18,-0.359,0.052,2.268,-0.387,0.058,2.279,0.041,0.349,-0.017,0.000

Sum of the work: 0.356 eV. Energy above the relaxed shape: 0.359 eV

**CN(C#N)C(=O)O**

atom,x (Å),y (Å),z (Å),x0 (Å),y0 (Å),z0 (Å),Fx (eV/Å),Fy (eV/Å),Fz (eV/Å),work (eV)
C1,-0.572,-1.103,-0.809,-0.583,-1.100,-0.823,-0.676,0.018,-0.456,0.007
N2,-0.038,-0.211,0.193,-0.046,-0.198,0.199,0.443,-0.292,1.143,0.000
C3,0.199,-0.668,1.458,0.213,-0.668,1.429,-0.929,2.473,-5.948,0.080
N4,0.402,-1.109,2.462,0.409,-1.130,2.475,0.908,-2.162,5.047,0.059
C5,0.309,1.055,-0.205,0.279,1.092,-0.171,-0.115,0.712,2.703,0.061
O6,0.097,1.517,-1.260,0.114,1.514,-1.284,-0.293,0.398,-2.897,0.032
O7,0.776,1.782,0.826,0.782,1.782,0.859,0.484,-0.185,0.635,0.012
H8,-1.017,-1.960,-0.317,-1.002,-1.964,-0.320,0.103,-0.069,-0.007,0.001
H9,0.202,-1.397,-1.504,0.204,-1.411,-1.506,0.139,-0.225,-0.099,0.002
H10,-1.346,-0.565,-1.364,-1.354,-0.577,-1.378,0.155,-0.167,0.100,0.000
H11,0.986,2.682,0.536,0.982,2.662,0.521,-0.217,-0.501,-0.221,0.007

Sum of the work: 0.259 eV. Energy above the relaxed shape: 0.249 eV

**C#CCCON=O**

atom,x (Å),y (Å),z (Å),x0 (Å),y0 (Å),z0 (Å),Fx (eV/Å),Fy (eV/Å),Fz (eV/Å),work (eV)
C1,-1.725,0.434,2.410,-1.663,0.382,2.363,4.216,-1.633,-12.905,0.476
C2,-1.369,0.145,1.244,-1.279,0.252,1.229,0.367,0.114,0.207,0.021
C3,-0.711,-0.081,-0.346,-0.752,0.108,-0.125,-0.347,10.855,6.798,1.784
C4,0.750,0.373,-0.199,0.764,0.258,-0.129,-0.023,-7.489,-0.469,0.414
O5,1.291,0.211,-1.576,1.265,0.197,-1.467,-0.158,-0.859,2.685,0.154
N6,1.576,-1.190,-1.786,1.608,-1.148,-1.774,1.759,3.149,-5.997,0.058
O7,1.997,-1.146,-2.976,1.990,-1.241,-2.877,-1.299,-2.075,4.369,0.319
H8,-2.015,0.463,3.271,-2.017,0.493,3.358,-3.105,0.569,9.170,0.411
H9,-1.222,0.792,-0.822,-1.189,0.860,-0.781,0.046,-1.046,-0.190,-0.039
H10,-1.013,-0.909,-0.691,-1.017,-0.871,-0.525,-1.338,-6.435,-2.508,-0.328
H11,1.141,-0.593,0.534,1.233,-0.522,0.468,-0.048,3.117,-1.917,0.172
H12,1.029,1.309,0.138,1.059,1.230,0.257,-0.069,1.731,0.758,-0.024

Sum of the work: 3.419 eV. Energy above the relaxed shape: 3.490 eV